Geometry and vibrations, computed (gas phase, Å, at the energy minimum):

FC(F)(F)[C@H]1COCS1, C4H5F3OS:

14
C4H5F3OS
F 2.1131 0.3358 -0.3907
C 1.2242 -0.0250 -1.3103
F 1.5843 -1.2405 -1.7577
F 1.3305 0.8192 -2.3392
C -0.1956 -0.0771 -0.7834
C -0.3286 -0.9783 0.4480
O -0.0492 -0.1928 1.5848
C -0.8331 0.9600 1.5125
S -0.7759 1.5447 -0.2331
H -0.8152 -0.4400 -1.6010
H 0.3777 -1.8037 0.4350
H -1.3500 -1.3673 0.4900
H -1.8720 0.7522 1.7759
H -0.4101 1.7128 2.1691

Frequencies (harmonic, cm-1): 66, 85, 173, 207, 298, 330, 388, 514, 534, 554, 610, 696, 744, 816, 858, 956, 973, 1004, 1070, 1143, 1152, 1201, 1218, 1224, 1296, 1324, 1326, 1380, 1403, 1506, 1521, 3027, 3038, 3109, 3141, 3151
Zero-point energy: 251 kJ/mol
Entropy at 298.15 K (vibrations below 60 cm^-1 counted as 60): 378.0 J/(mol K)
Rotational constants (GHz): 2.395, 1.157, 0.971

FC(F)(F)[C@H]1CS[C@@]2(C(F)(F)F)CCN[C@@H]12, C8H9F6NS:

25
C8H9F6NS
F 0.3692 1.8041 2.5859
C 0.7991 2.2300 1.3942
F -0.0980 3.1236 0.9512
F 1.9452 2.8879 1.6038
C 0.9936 1.1176 0.3920
C 1.9195 0.0170 0.8820
S 1.8179 -1.2463 -0.4132
C 0.0866 -0.8369 -0.8447
C -0.0022 -0.5824 -2.3377
F -1.2763 -0.3732 -2.7093
F 0.6902 0.4956 -2.7174
F 0.4463 -1.6226 -3.0443
C -0.9380 -1.9117 -0.4050
C -1.9276 -1.1342 0.4549
N -1.0628 -0.1282 1.0667
C -0.2991 0.4323 -0.0401
H 1.4320 1.5897 -0.4884
H 2.9528 0.3433 0.9650
H 1.5744 -0.3846 1.8312
H -1.4082 -2.4026 -1.2536
H -0.4264 -2.6612 0.1914
H -2.7099 -0.6906 -0.1731
H -2.3981 -1.7508 1.2170
H -1.5834 0.5831 1.5624
H -0.8969 1.1011 -0.6709

Frequencies (harmonic, cm-1): 44, 49, 78, 110, 131, 162, 191, 207, 256, 275, 296, 316, 338, 362, 386, 439, 483, 528, 559, 566, 573, 600, 673, 690, 709, 734, 770, 814, 867, 894, 925, 953, 965, 977, 1038, 1045, 1095, 1100, 1130, 1150, 1165, 1183, 1188, 1211, 1223, 1232, 1241, 1266, 1298, 1308, 1336, 1346, 1357, 1367, 1403, 1420, 1453, 1487, 1498, 1528, 2988, 3003, 3084, 3090, 3093, 3112, 3149, 3153, 3544
Zero-point energy: 468 kJ/mol
Entropy at 298.15 K (vibrations below 60 cm^-1 counted as 60): 493.2 J/(mol K)
Rotational constants (GHz): 0.797, 0.346, 0.332

FC(F)(F)[C@H]1CSC[C@H]2NCC[C@@H]21, C8H12F3NS:

25
C8H12F3NS
F 2.1254 1.7625 1.2285
C 0.9956 2.2570 0.7027
F 0.1801 2.5455 1.7246
F 1.3122 3.4231 0.1223
C 0.3573 1.2995 -0.2809
C 1.2616 1.1514 -1.5088
S 0.5285 0.1373 -2.8087
C 0.2090 -1.3542 -1.8383
C -0.6203 -1.0069 -0.6221
N -0.8776 -2.1466 0.2457
C -1.3556 -1.5954 1.5285
C -0.7972 -0.1567 1.5789
C 0.0985 -0.0678 0.3401
H -0.5866 1.7612 -0.5804
H 1.4528 2.1188 -1.9687
H 2.2197 0.7227 -1.2113
H -0.3199 -2.0364 -2.5039
H 1.1449 -1.8245 -1.5345
H -1.5432 -0.5113 -0.9640
H -1.5488 -2.7845 -0.1581
H -0.9884 -2.2068 2.3507
H -2.4469 -1.5767 1.5868
H -0.2590 0.0485 2.5003
H -1.6067 0.5692 1.5037
H 1.0647 -0.5289 0.5668

Frequencies (harmonic, cm-1): 46, 67, 96, 142, 162, 200, 249, 275, 308, 334, 338, 395, 446, 506, 542, 574, 600, 638, 687, 757, 796, 816, 838, 858, 875, 890, 953, 982, 1036, 1038, 1066, 1094, 1116, 1134, 1136, 1167, 1171, 1192, 1215, 1242, 1250, 1263, 1286, 1290, 1298, 1311, 1334, 1351, 1372, 1393, 1396, 1419, 1450, 1473, 1480, 1504, 1539, 2937, 3020, 3033, 3050, 3054, 3064, 3068, 3085, 3110, 3126, 3131, 3549
Zero-point energy: 530 kJ/mol
Entropy at 298.15 K (vibrations below 60 cm^-1 counted as 60): 450.1 J/(mol K)
Rotational constants (GHz): 0.907, 0.622, 0.407

FC(F)(F)[C@H]1CSC[C@@H]2NCC[C@@H]12, C8H12F3NS:

25
C8H12F3NS
F -1.0740 -0.9561 -2.0578
C 0.2015 -1.3279 -1.9301
F 0.7346 -1.3291 -3.1602
F 0.1916 -2.6073 -1.5186
C 1.0179 -0.4717 -0.9791
C 1.4682 0.8590 -1.5946
S 0.1795 2.1126 -1.7646
C -0.3455 2.1647 -0.0344
C -0.7714 0.7827 0.4163
N -1.1460 0.7398 1.8301
C -0.9288 -0.6396 2.3265
C -0.2062 -1.3768 1.1891
C 0.3797 -0.2194 0.3860
H 1.9222 -1.0674 -0.8236
H 1.8779 0.7093 -2.5908
H 2.2625 1.2626 -0.9648
H 0.4617 2.5351 0.5999
H -1.1709 2.8745 0.0107
H -1.5727 0.4370 -0.2447
H -2.1019 1.0334 1.9653
H -0.3130 -0.6063 3.2254
H -1.8665 -1.1320 2.5850
H 0.5464 -2.0750 1.5508
H -0.9199 -1.9336 0.5835
H 1.1733 0.2315 0.9945

Frequencies (harmonic, cm-1): 50, 82, 101, 127, 167, 206, 273, 298, 305, 325, 347, 391, 487, 526, 533, 594, 603, 638, 687, 762, 770, 787, 802, 859, 878, 882, 948, 970, 1025, 1033, 1055, 1079, 1111, 1119, 1144, 1160, 1180, 1190, 1223, 1232, 1240, 1258, 1275, 1308, 1310, 1330, 1340, 1357, 1382, 1399, 1403, 1438, 1450, 1472, 1476, 1504, 1537, 2998, 3023, 3039, 3041, 3047, 3053, 3069, 3079, 3110, 3124, 3128, 3562
Zero-point energy: 531 kJ/mol
Entropy at 298.15 K (vibrations below 60 cm^-1 counted as 60): 445.9 J/(mol K)
Rotational constants (GHz): 0.911, 0.705, 0.468

FC(F)(F)[C@H]1CSCN[C@H]1NCc1ncccn1, C10H13F3N4S:

31
C10H13F3N4S
F 0.9773 -3.2376 0.9006
C 1.2577 -2.2962 1.8147
F 1.0926 -2.8765 3.0134
F 2.5565 -2.0128 1.6972
C 0.3375 -1.0960 1.6530
C 0.1679 -0.2893 2.9433
S 1.6370 0.6436 3.4271
C 1.8195 1.5166 1.8320
N 1.8912 0.6567 0.6831
C 0.7042 -0.1564 0.4870
N 0.8721 -0.8939 -0.7454
C 0.7101 -0.0635 -1.9200
C -0.7026 0.4079 -2.1912
N -0.8285 1.3836 -3.0982
C -2.0683 1.7834 -3.3701
C -3.1810 1.2297 -2.7511
C -2.9362 0.2272 -1.8292
N -1.7009 -0.1929 -1.5404
H -0.6378 -1.5307 1.4145
H -0.6598 0.4073 2.7987
H -0.0834 -0.9388 3.7771
H 0.9711 2.1924 1.7154
H 2.7272 2.1088 1.9141
H 2.7043 0.0557 0.7254
H -0.1370 0.5537 0.4374
H 0.2063 -1.6543 -0.7772
H 1.0480 -0.6141 -2.7997
H 1.3529 0.8098 -1.8305
H -2.1700 2.5725 -4.1044
H -4.1819 1.5644 -2.9751
H -3.7460 -0.2603 -1.3016

Frequencies (harmonic, cm-1): 24, 30, 42, 65, 92, 117, 147, 166, 191, 261, 278, 291, 304, 324, 353, 402, 424, 455, 470, 500, 541, 551, 571, 624, 637, 658, 679, 714, 742, 766, 781, 809, 818, 825, 854, 894, 902, 990, 1006, 1010, 1017, 1027, 1048, 1092, 1102, 1112, 1135, 1147, 1163, 1179, 1190, 1201, 1226, 1252, 1260, 1276, 1301, 1308, 1309, 1315, 1341, 1367, 1375, 1388, 1438, 1456, 1470, 1472, 1478, 1480, 1497, 1539, 1612, 1625, 2939, 3040, 3049, 3052, 3057, 3122, 3129, 3135, 3174, 3177, 3222, 3543, 3547
Zero-point energy: 632 kJ/mol
Entropy at 298.15 K (vibrations below 60 cm^-1 counted as 60): 533.0 J/(mol K)
Rotational constants (GHz): 0.686, 0.218, 0.198

FC(F)(F)[C@H]1CSc2c1oc1ccccc21, C11H7F3OS:

23
C11H7F3OS
F 4.3642 0.3246 -0.9569
C 3.2756 0.0650 -0.2201
F 3.4616 0.6173 0.9790
F 3.2151 -1.2577 -0.0520
C 2.0360 0.6171 -0.8896
C 1.8471 0.0081 -2.2966
S 0.0506 -0.0733 -2.6832
C -0.2979 -0.0445 -0.9726
C 0.7605 0.2802 -0.2048
O 0.4534 0.4098 1.1162
C -0.8889 0.1295 1.1835
C -1.6415 0.1182 2.3440
C -2.9908 -0.1798 2.2030
C -3.5513 -0.4609 0.9490
C -2.7805 -0.4547 -0.2032
C -1.4222 -0.1548 -0.0845
H 2.1753 1.7011 -0.9391
H 2.2303 -1.0098 -2.3055
H 2.3449 0.5885 -3.0665
H -1.1971 0.3358 3.3035
H -3.6218 -0.1951 3.0799
H -4.6056 -0.6877 0.8828
H -3.2170 -0.6771 -1.1663

Frequencies (harmonic, cm-1): 46, 54, 83, 124, 142, 209, 226, 292, 302, 308, 322, 429, 440, 483, 515, 558, 577, 590, 596, 622, 669, 684, 730, 754, 760, 762, 834, 866, 874, 931, 952, 981, 991, 1019, 1028, 1054, 1131, 1165, 1168, 1177, 1215, 1226, 1263, 1286, 1302, 1306, 1331, 1379, 1385, 1409, 1481, 1488, 1513, 1628, 1640, 1662, 3038, 3088, 3158, 3189, 3199, 3210, 3220
Zero-point energy: 419 kJ/mol
Entropy at 298.15 K (vibrations below 60 cm^-1 counted as 60): 468.1 J/(mol K)
Rotational constants (GHz): 0.947, 0.327, 0.257